Calculated electron affinities of radicals (isolated molecules, 298.15 K, ±0.5 kcal/mol)

| radical | anion | electron affinity (kcal/mol) |
| --- | --- | --- |
| O=C(OC[S])OCB(O)O | O=C(OC[S-])OCB(O)O | 70.3 |
| [O]B(O)COC(=O)OCS | O=C(OCS)OCB([O-])O | 84.7 |
| O=C(OC[S])OCCl | O=C(OC[S-])OCCl | 61.5 |
| O=C[CH]OC(=O)OCC1CC1 | O=C[CH-]OC(=O)OCC1CC1 | 45.5 |
| O=C[CH]OC(=O)OCC1CO1 | O=C[CH-]OC(=O)OCC1CO1 | 51.7 |
| [C]#CCCOC=O | [C-]#CCCOC=O | 72.9 |
| [CH2]C(=O)COC=O | [CH2-]C(=O)COC=O | 54.0 |
| CC(=O)[CH]OC=O | CC(=O)[CH-]OC=O | 49.0 |